Heats of reaction (computed, gas phase, 298.15 K, ±0.7 kcal/mol)

reaction: ΔH (kcal/mol)
NC(=O)c1cscc1C(=O)O + CN (methylamine) ⇌ CNC(=O)c1cscc1C(N)=O + O (water): -7.6
NC(=O)c1cscc1C(=O)O + O[N+](=O)[O-] (nitric acid) ⇌ NC(=O)c1csc([N+](=O)[O-])c1C(=O)O + O (water): -18.8
NC(=O)c1cscc1C(=O)O + ClCl (chlorine) ⇌ NC(=O)c1c(C(=O)O)csc1Cl + Cl (hydrogen chloride): -22.5
NC(=O)c1cscc1C(=O)O + C (methane) ⇌ Cc1cscc1C(=O)O + NC=O (formamide): 7.9